# Conformers, computed (isolated molecules, atoms numbered as in the SMILES, hydrogens last, from a machine-learned potential, ±0.1 kcal/mol)

## Cc1ccc(/C=C/B(O)O)cc1

| conformer | shape | ΔE (kcal/mol) |
| --- | --- | --- |
| 1 | C4-C5-C6-C7 -2°; C6-C7-B8-O9 1°; C7-B8-O9-H20 -180°; C7-B8-O10-H21 0° | 0.00 |
| 2 | C4-C5-C6-C7 -4°; C6-C7-B8-O9 -1°; C7-B8-O9-H20 0°; C7-B8-O10-H21 180° | 0.37 |
| 3 | C4-C5-C6-C7 -3°; C6-C7-B8-O9 -3°; C7-B8-O9-H20 -1°; C7-B8-O10-H21 0° | 2.61 |

## Cc1ccc(/C=C\B(O)O)cc1

| conformer | shape | ΔE (kcal/mol) |
| --- | --- | --- |
| 1 | C4-C5-C6-C7 -136°; C6-C7-B8-O9 14°; C7-B8-O9-H20 -5°; C7-B8-O10-H21 -178° | 0.00 |
| 2 | C4-C5-C6-C7 -136°; C6-C7-B8-O9 18°; C7-B8-O9-H20 -5°; C7-B8-O10-H21 3° | 2.23 |
| 3 | C4-C5-C6-C7 -34°; C6-C7-B8-O9 -27°; C7-B8-O9-H20 -178°; C7-B8-O10-H21 -4° | 2.79 |

## Cc1ccc(/C=C\C(C)C)cc1

| conformer | shape | ΔE (kcal/mol) |
| --- | --- | --- |
| 1 | C4-C5-C6-C7 141°; C6-C7-C8-C9 111° | 0.00 |
| 2 | C4-C5-C6-C7 -41°; C6-C7-C8-C9 110° | 0.00 |
| 3 | C4-C5-C6-C7 -67°; C6-C7-C8-C9 -29° | 3.93 |
| 4 | C4-C5-C6-C7 94°; C6-C7-C8-C9 -58° | 4.71 |

## Cc1ccc(/C=C/C(F)F)cc1

| conformer | shape | ΔE (kcal/mol) |
| --- | --- | --- |
| 1 | C4-C5-C6-C7 -5°; C6-C7-C8-F9 122° | 0.00 |
| 2 | C4-C5-C6-C7 -5°; C6-C7-C8-F9 8° | 0.80 |

## Cc1ccc(/C=C/C(N)=O)cc1

| conformer | shape | ΔE (kcal/mol) |
| --- | --- | --- |
| 1 | C4-C5-C6-C7 4°; C6-C7-C8-N9 -179°; C7-C8-N9-H20 174° | 0.00 |
| 2 | C4-C5-C6-C7 172°; C6-C7-C8-N9 -20°; C7-C8-N9-H20 -25° | 1.37 |

## Cc1ccc(/C=C\C(N)=O)cc1

| conformer | shape | ΔE (kcal/mol) |
| --- | --- | --- |
| 1 | C4-C5-C6-C7 -39°; C6-C7-C8-N9 -50°; C7-C8-N9-H20 16° | 0.00 |
| 2 | C4-C5-C6-C7 -36°; C6-C7-C8-N9 -54°; C7-C8-N9-H20 16° | 0.03 |
| 3 | C4-C5-C6-C7 -2°; C6-C7-C8-N9 -175°; C7-C8-N9-H20 11° | 0.88 |